# Conformers, computed (gas phase, atoms numbered as in the SMILES, hydrogens last, ±0.1 kcal/mol)

## CS(=O)(=O)[C@@H]1C[C@@H](CO)CS[C@@H]2NCOC[C@@H]12

conformer  shape                                                                                                relative energy (kcal/mol)
1          C1-S2-C5-C6 -153°; C6-C7-C8-O9 -55°; C7-C8-O9-H27 -35°; S11 on C12 equatorial; C5 on C17 equatorial  0.00
2          C1-S2-C5-C6 88°; C6-C7-C8-O9 -178°; C7-C8-O9-H27 77°; S11 on C12 equatorial; C5 on C17 equatorial    0.48
3          C1-S2-C5-C6 -53°; C6-C7-C8-O9 58°; C7-C8-O9-H27 177°; S11 on C12 equatorial; C5 on C17 equatorial    1.66
4          C1-S2-C5-C6 73°; C6-C7-C8-O9 -65°; C7-C8-O9-H27 176°; S11 on C12 equatorial; C5 on C17 equatorial    2.05
5          C1-S2-C5-C6 -48°; C6-C7-C8-O9 -61°; C7-C8-O9-H27 -78°; S11 on C12 equatorial; C5 on C17 equatorial   2.58

## CS(=O)(=O)[C@@H]1C[C@@H](CO)CS[C@H]2NCOC[C@@H]21

conformer  shape                                                                                                relative energy (kcal/mol)
1          C1-S2-C5-C6 54°; C6-C7-C8-O9 -53°; C7-C8-O9-H27 85°; hydrogen bond O9-H···O3 1.99 Å                  0.00
2          C1-S2-C5-C6 -69°; C6-C7-C8-O9 -52°; C7-C8-O9-H27 -174°; S11 on C12 equatorial; C5 on C17 equatorial  0.81
3          C1-S2-C5-C6 -73°; C6-C7-C8-O9 64°; C7-C8-O9-H27 179°; S11 on C12 equatorial; C5 on C17 equatorial    1.36
4          C1-S2-C5-C6 -72°; C6-C7-C8-O9 65°; C7-C8-O9-H27 51°                                                  1.89
5          C1-S2-C5-C6 179°; C6-C7-C8-O9 63°; C7-C8-O9-H27 74°; S11 on C12 equatorial; C5 on C17 equatorial     3.10

## CCOC[P@@](C)c1ncc(C)cc1C#N

conformer  shape                                                                     relative energy (kcal/mol)
1          C1-C2-O3-C4 178°; C2-O3-C4-P5 -174°; O3-C4-P5-C6 -65°; C4-P5-C7-N8 -137°  0.00
2          C1-C2-O3-C4 -178°; C2-O3-C4-P5 -77°; O3-C4-P5-C6 -171°; C4-P5-C7-N8 -90°  0.62
3          C1-C2-O3-C4 79°; C2-O3-C4-P5 -173°; O3-C4-P5-C6 -55°; C4-P5-C7-N8 -121°   0.84
4          C1-C2-O3-C4 -177°; C2-O3-C4-P5 79°; O3-C4-P5-C6 82°; C4-P5-C7-N8 -109°    0.92
5          C1-C2-O3-C4 -72°; C2-O3-C4-P5 -167°; O3-C4-P5-C6 -65°; C4-P5-C7-N8 -134°  1.15

## CC[C@@H]1CCC[C@@H]2S[C@@H](N)CC[C@H]2C1

conformer  shape                                                                                                relative energy (kcal/mol)
1          C1-C2-C3-C4 -176°; S8-C9-N10-H29 -51°; C6 on C7 equatorial; N10 on C9 axial; C14 on C13 equatorial   0.00
2          C1-C2-C3-C4 -70°; S8-C9-N10-H29 -52°; C6 on C7 equatorial; N10 on C9 axial; C14 on C13 equatorial    0.32
3          C1-C2-C3-C4 -176°; S8-C9-N10-H29 -175°; C6 on C7 equatorial; N10 on C9 axial; C14 on C13 equatorial  0.40
4          C1-C2-C3-C4 -177°; S8-C9-N10-H29 -58°                                                                0.94
5          C1-C2-C3-C4 -71°; S8-C9-N10-H29 -58°                                                                 1.00

## CC[C@@H]1CCC[C@@H]2S[C@H](N)CC[C@H]2C1

conformer  shape                                                                                                    relative energy (kcal/mol)
1          C1-C2-C3-C4 73°; S8-C9-N10-H29 -59°; C6 on C7 equatorial; N10 on C9 equatorial; C14 on C13 equatorial    0.00
2          C1-C2-C3-C4 -176°; S8-C9-N10-H29 -60°; C6 on C7 equatorial; N10 on C9 equatorial; C14 on C13 equatorial  0.12
3          C1-C2-C3-C4 -71°; S8-C9-N10-H29 -61°; C6 on C7 equatorial; N10 on C9 equatorial; C14 on C13 equatorial   0.56
4          C1-C2-C3-C4 -71°; S8-C9-N10-H29 60°; C6 on C7 equatorial; N10 on C9 equatorial; C14 on C13 equatorial    1.20
5          C1-C2-C3-C4 -176°; S8-C9-N10-H29 -58°; C6 on C7 equatorial; N10 on C9 equatorial; C14 on C13 equatorial  1.31

## N#CC[C@@H]1CCC=C[C@H]1c1ccc([N+](=O)[O-])cc1

conformer  shape                                                        relative energy (kcal/mol)
1          C2-C3-C4-C5 65°; C8-C9-C10-C11 49°; C12-C13-N14-O15 2°       0.00
2          C2-C3-C4-C5 -62°; C8-C9-C10-C11 -127°; C12-C13-N14-O15 1°    0.92
3          C2-C3-C4-C5 -172°; C8-C9-C10-C11 29°; C12-C13-N14-O15 1°     1.15
4          C2-C3-C4-C5 -165°; C8-C9-C10-C11 59°; C12-C13-N14-O15 -178°  2.55